## Vibrations of CC(=O)[C@H]1O[C@H]2[C@H](C[C@@H]2NN)[C@H]1O[C@H](C)C(C)(C)C, C14H26N2O3, calculated (gas phase, harmonic)

Vibrational wavenumbers, cm⁻¹: 24, 27, 48, 59, 74, 81, 93, 107, 151, 153, 176, 198, 200, 214, 233, 253, 264, 274, 281, 285, 324, 337, 360, 363, 376, 393, 454, 457, 480, 493, 509, 536, 565, 605, 697, 745, 770, 787, 822, 838, 855, 877, 880, 925, 943, 947, 951, 955, 961, 967, 996, 1010, 1012, 1022, 1036, 1048, 1063, 1072, 1089, 1104, 1124, 1128, 1141, 1142, 1171, 1180, 1199, 1243, 1247, 1253, 1265, 1269, 1275, 1289, 1304, 1306, 1316, 1328, 1342, 1357, 1368, 1376, 1395, 1396, 1398, 1400, 1409, 1418, 1429, 1466, 1474, 1479, 1483, 1485, 1491, 1495, 1499, 1503, 1513, 1515, 1529, 1671, 1775, 2975, 2986, 3020, 3023, 3027, 3037, 3050, 3053, 3056, 3069, 3094, 3099, 3105, 3106, 3114, 3119, 3123, 3127, 3127, 3129, 3138, 3146, 3167, 3445, 3461, 3583
Zero-point energy: 248.8 kcal/mol
Entropy at 298.15 K (vibrations below 60 cm^-1 counted as 60): 624.7 J/(mol K)
Rotational constants (GHz): 0.521, 0.246, 0.198